Conformers, calculated (isolated molecules, atoms numbered as in the SMILES, hydrogens last, ±0.004 eV):

CC#CCC(O)(O)CF

conformer: shape | relative energy (eV)
1: C3-C4-C5-O6 51°; C4-C5-O6-H15 -54°; C4-C5-O7-H16 -176°; C4-C5-C8-F9 168° | 0.000
2: C3-C4-C5-O6 64°; C4-C5-O6-H15 -53°; C4-C5-O7-H16 42°; C4-C5-C8-F9 53° | 0.017
3: C3-C4-C5-O6 50°; C4-C5-O6-H15 -47°; C4-C5-O7-H16 171°; C4-C5-C8-F9 57° | 0.019
4: C3-C4-C5-O6 -64°; C4-C5-O6-H15 168°; C4-C5-O7-H16 75°; C4-C5-C8-F9 -168° | 0.040
5: C3-C4-C5-O6 -177°; C4-C5-O6-H15 -180°; C4-C5-O7-H16 -49°; C4-C5-C8-F9 59° | 0.065

CC#CCC(O)(O)NC(C)=O

1: C3-C4-C5-O6 169°; C4-C5-O6-H17 -174°; C4-C5-O7-H18 -180°; C4-C5-N8-C9 178°; C5-N8-C9-C10 172°; hydrogen bond O6-H···O11 2.03 Å; hydrogen bond O7-H···O11 2.28 Å | 0.000
2: C3-C4-C5-O6 177°; C4-C5-O6-H17 -79°; C4-C5-O7-H18 -161°; C4-C5-N8-C9 75°; C5-N8-C9-C10 -168°; hydrogen bond O6-H···O11 1.84 Å | 0.012
3: C3-C4-C5-O6 63°; C4-C5-O6-H17 81°; C4-C5-O7-H18 163°; C4-C5-N8-C9 -162°; C5-N8-C9-C10 -169°; hydrogen bond O7-H···O11 1.81 Å | 0.024
4: C3-C4-C5-O6 63°; C4-C5-O6-H17 81°; C4-C5-O7-H18 163°; C4-C5-N8-C9 -160°; C5-N8-C9-C10 -172°; hydrogen bond O7-H···O11 1.81 Å | 0.026
5: C3-C4-C5-O6 173°; C4-C5-O6-H17 159°; C4-C5-O7-H18 93°; C4-C5-N8-C9 -95°; C5-N8-C9-C10 173°; hydrogen bond O7-H···O11 1.75 Å | 0.053

CC#CCC(O)(O)O

1: C3-C4-C5-O6 70°; C4-C5-O6-H14 174°; C4-C5-O7-H15 95°; C4-C5-O8-H16 49° | 0.000
2: C3-C4-C5-O6 48°; C4-C5-O6-H14 -39°; C4-C5-O7-H15 165°; C4-C5-O8-H16 138° | 0.047
3: C3-C4-C5-O6 168°; C4-C5-O6-H14 81°; C4-C5-O7-H15 167°; C4-C5-O8-H16 -44° | 0.050
4: C3-C4-C5-O6 63°; C4-C5-O6-H14 -56°; C4-C5-O7-H15 -180°; C4-C5-O8-H16 51° | 0.053

CC#CCC(O)(O)[SiH3]

1: C3-C4-C5-O6 71°; C4-C5-O6-H14 -170°; C4-C5-O7-H15 46° | 0.000
2: C3-C4-C5-O6 62°; C4-C5-O6-H14 -47°; C4-C5-O7-H15 47° | 0.005
3: C3-C4-C5-O6 175°; C4-C5-O6-H14 177°; C4-C5-O7-H15 -53° | 0.041
4: C3-C4-C5-O6 67°; C4-C5-O6-H14 178°; C4-C5-O7-H15 -58° | 0.080
5: C3-C4-C5-O6 73°; C4-C5-O6-H14 -166°; C4-C5-O7-H15 -180° | 0.163

CC#CCC(O)(O)[Si](C)(C)C

1: C3-C4-C5-O6 -61°; C4-C5-O6-H17 47°; C4-C5-O7-H18 -47°; C4-C5-Si8-C9 -59° | 0.000
2: C3-C4-C5-O6 -71°; C4-C5-O6-H17 171°; C4-C5-O7-H18 -46°; C4-C5-Si8-C9 173° | 0.014
3: C3-C4-C5-O6 63°; C4-C5-O6-H17 54°; C4-C5-O7-H18 -180°; C4-C5-Si8-C9 -159° | 0.046
4: C3-C4-C5-O6 63°; C4-C5-O6-H17 54°; C4-C5-O7-H18 -180°; C4-C5-Si8-C9 -42° | 0.047
5: C3-C4-C5-O6 -173°; C4-C5-O6-H17 68°; C4-C5-O7-H18 42°; C4-C5-Si8-C9 168° | 0.100

CC#CCC(O)(O)c1ccc(C#N)cc1

1: C3-C4-C5-O6 -51°; C4-C5-O6-H21 48°; C4-C5-O7-H22 -173°; C4-C5-C8-C9 -79° | 0.000
2: C3-C4-C5-O6 -62°; C4-C5-O6-H21 47°; C4-C5-O7-H22 -47°; C4-C5-C8-C9 -88° | 0.030
3: C3-C4-C5-O6 180°; C4-C5-O6-H21 179°; C4-C5-O7-H22 -52°; C4-C5-C8-C9 -98° | 0.053
4: C3-C4-C5-O6 59°; C4-C5-O6-H21 51°; C4-C5-O7-H22 -180°; C4-C5-C8-C9 -80° | 0.053
5: C3-C4-C5-O6 -61°; C4-C5-O6-H21 49°; C4-C5-O7-H22 -49°; C4-C5-C8-C9 180° | 0.136